Effects of one substituent, computed (gas phase, 298.15 K, ±0.02 eV):

**Bond dissociation enthalpy**

| substituent | molecule | product | bond dissociation enthalpy (eV) |
| --- | --- | --- | --- |
| dimethylamino | CN(C)c1ccc(N(C)C)cc1 | CN(C)c1[c]cc(N(C)C)cc1 + [H] | 4.804 |
| cyclopropyl | CN(C)c1ccc(C2CC2)cc1 | CN(C)c1[c]cc(C2CC2)cc1 + [H] | 4.813 |
| hydroxymethyl | CN(C)c1ccc(CO)cc1 | CN(C)c1[c]cc(CO)cc1 + [H] | 4.815 |
| mercapto | CN(C)c1ccc(S)cc1 | CN(C)c1[c]cc(S)cc1 + [H] | 4.821 |
| bromo | CN(C)c1ccc(Br)cc1 | CN(C)c1[c]cc(Br)cc1 + [H] | 4.827 |
| dimethoxyphosphoryl | COP(=O)(OC)c1ccc(N(C)C)cc1 | COP(=O)(OC)c1c[c]c(N(C)C)cc1 + [H] | 4.831 |
| nitroamino | CN(C)c1ccc(N[N+](=O)[O-])cc1 | CN(C)c1[c]cc(N[N+](=O)[O-])cc1 + [H] | 4.841 |
| nitro | CN(C)c1ccc([N+](=O)[O-])cc1 | CN(C)c1[c]cc([N+](=O)[O-])cc1 + [H] | 4.858 |

| substituent | molecule | product | bond dissociation enthalpy (eV) |
| --- | --- | --- | --- |
| cyclopropyl | NC(=O)c1ccc(C2CC2)cc1 | NC(=O)c1[c]cc(C2CC2)cc1 + [H] | 4.794 |
| cyclobutyl | NC(=O)c1ccc(C2CCC2)cc1 | NC(=O)c1[c]cc(C2CCC2)cc1 + [H] | 4.795 |
| methoxy | COc1ccc(C(N)=O)cc1 | COc1c[c]c(C(N)=O)cc1 + [H] | 4.799 |
| H | NC(=O)c1ccccc1 | NC(=O)c1[c]cccc1 + [H] | 4.803 |
| fluoromethyl | NC(=O)c1ccc(CF)cc1 | NC(=O)c1[c]cc(CF)cc1 + [H] | 4.805 |
| acetoxy | CC(=O)Oc1ccc(C(N)=O)cc1 | CC(=O)Oc1c[c]c(C(N)=O)cc1 + [H] | 4.815 |
| methoxycarbonyl | COC(=O)c1ccc(C(N)=O)cc1 | COC(=O)c1c[c]c(C(N)=O)cc1 + [H] | 4.821 |
| formyl | NC(=O)c1ccc(C=O)cc1 | NC(=O)c1[c]cc(C=O)cc1 + [H] | 5.005 |

**Deprotonation enthalpy**

| substituent | molecule | product | deprotonation enthalpy (eV) |
| --- | --- | --- | --- |
| cyano | CC(=O)CNC(=O)NCC#N | CC(=O)[CH-]NC(=O)NCC#N | 14.769 |
| bromo | CC(=O)CNC(=O)NCBr | CC(=O)[CH-]NC(=O)NCBr | 14.820 |
| chloro | CC(=O)CNC(=O)NCCl | CC(=O)[CH-]NC(=O)NCCl | 14.881 |
| hydroxy | CC(=O)CNC(=O)NCO | CC(=O)[CH-]NC(=O)NCO | 14.990 |
| aminomethyl | CC(=O)CNC(=O)NCCN | CC(=O)[CH-]NC(=O)NCCN | 15.039 |
| ethynyl | C#CCNC(=O)NCC(C)=O | C#CCNC(=O)N[CH-]C(C)=O | 15.053 |
| benzyl | CC(=O)CNC(=O)NCCc1ccccc1 | CC(=O)[CH-]NC(=O)NCCc1ccccc1 | 15.074 |
| vinyl | C=CCNC(=O)NCC(C)=O | C=CCNC(=O)N[CH-]C(C)=O | 15.090 |